Enthalpies of isomers (computed, isolated molecules, 298.15 K):

**C16H16OS (±3 kJ/mol)**

| isomer | relative enthalpy (kJ/mol) |
| --- | --- |
| COc1ccc(C2=CCC[C@@H]2c2cccs2)cc1 | 0 |
| C=C[C@@H](Cc1ccccc1)S/C=C\c1ccco1 | 81 |
| C=C[C@@H](S/C=C/c1ccc(C)cc1)c1ccco1 | 86 |
| C=C[C@@H](OC/C=C/c1cccs1)c1ccccc1 | 87 |
| C=C[C@@H](OC/C=C/c1ccccc1)c1cccs1 | 90 |
| COc1ccc([C@@H]2C[C@@H]2/C=C/c2cccs2)cc1 | 94 |

**C7H8ClNO (±0.8 kJ/mol)**

| isomer | relative enthalpy (kJ/mol) |
| --- | --- |
| C=C(CC#N)CO/C=C\Cl | 0 |
| C=C(CC#N)CO/C=C/Cl | 3 |

**C13H16O (±1 kJ/mol)**

| isomer | relative enthalpy (kJ/mol) |
| --- | --- |
| c1ccc2c(c1)C[C@@H]1CCCO[C@H]1C2 | 0 |
| c1ccc2c(c1)C[C@@H]1CCCO[C@@H]1C2 | 9 |